Deprotonation enthalpies, computed (gas phase, 298.15 K, ±1.8 kJ/mol)

FC(F)C=CCS

{"ion_formed": "FC(F)C=CC[S-]", "atom": "S", "deprotonation_enthalpy_kj_per_mol": 1441}

N#CC=CCC#N

{"ion_formed": "N#CC=C[CH-]C#N", "atom": "C", "deprotonation_enthalpy_kj_per_mol": 1387}